Distorted molecules, calculated positions (Å) and forces (eV/Å, ±0.009). Atoms in the order of the SMILES, hydrogens last

C=C[C@@H](OC/C=C\Cl)P(C)C

Energy above the relaxed shape: 1.88 eV

25
positions, forces
C -0.84 -1.80 -1.91 -1.03 1.87 -4.88
C -0.56 -0.52 -1.81 -0.53 0.48 -4.30
C -0.03 0.18 -0.75 1.20 0.58 4.71
O -0.19 -0.61 0.49 1.82 -0.07 -0.70
C -1.42 -0.49 1.08 -2.12 -3.03 -0.29
C -1.60 0.72 1.82 -1.59 2.42 -0.62
C -2.46 1.71 1.44 1.57 2.14 2.81
Cl -3.49 1.81 0.08 0.04 -0.38 -0.03
P 1.81 0.56 -0.91 -1.39 0.16 -2.69
C 2.46 -1.11 -0.73 2.62 2.43 -2.65
C 2.06 1.24 0.66 2.88 3.24 3.23
H -1.20 -2.24 -2.85 0.26 0.49 0.28
H -0.82 -2.43 -1.18 0.31 -3.49 4.67
H -0.58 0.12 -2.73 -0.25 -0.69 0.53
H -0.52 1.13 -0.52 -0.08 0.43 -0.44
H -1.60 -1.39 1.77 0.53 1.05 -0.89
H -2.22 -0.60 0.30 0.35 0.16 0.46
H -0.95 0.90 2.66 0.03 0.22 0.36
H -2.45 2.71 2.09 -0.29 -2.30 -1.55
H 2.25 -1.71 -1.57 -0.58 -0.68 -0.94
H 2.17 -1.50 0.12 -1.30 -2.13 3.88
H 3.56 -0.97 -0.75 -0.29 -0.19 0.23
H 3.21 1.55 0.75 -1.89 -0.90 -0.32
H 1.66 2.32 0.85 0.01 -2.05 -0.56
H 1.89 0.60 1.53 -0.30 0.24 -0.31

COC[C@@H](F)c1cccs1

Energy above the relaxed shape: 0.82 eV

19
positions, forces
C 1.56 3.18 -0.47 -0.60 -1.68 0.33
O 0.65 2.10 -0.94 1.00 9.84 -5.40
C 0.62 1.06 -0.28 0.20 -6.11 4.40
C -0.30 0.08 -0.97 -0.15 -0.56 0.23
F 0.29 -0.30 -2.17 0.01 0.04 -0.04
C -0.56 -1.13 -0.14 -0.06 -0.03 -0.04
C -1.76 -1.53 0.39 0.05 -0.01 0.00
C -1.65 -2.70 1.18 -0.02 0.00 0.01
C -0.37 -3.18 1.23 0.00 -0.02 0.00
S 0.70 -2.20 0.32 -0.01 0.02 0.01
H 1.26 3.45 0.54 0.01 -0.01 -0.06
H 2.57 2.77 -0.45 -0.05 0.02 0.00
H 1.54 4.06 -1.11 -0.44 -0.40 -0.30
H 1.62 0.62 -0.19 0.15 -0.63 0.33
H 0.24 1.24 0.73 -0.12 -0.50 0.55
H -1.24 0.57 -1.21 0.03 0.02 0.01
H -2.68 -0.99 0.21 -0.01 0.00 -0.01
H -2.48 -3.18 1.68 0.01 0.00 -0.01
H -0.01 -4.05 1.73 0.00 -0.01 0.01

CC(=O)/C=C\N(C)Cc1ccccc1

Energy above the relaxed shape: 0.57 eV

29
positions, forces
C 0.01 -3.28 0.12 3.20 1.02 1.32
C -0.55 -2.06 0.83 -0.41 -0.89 -2.26
O -0.11 -1.72 1.90 0.97 0.78 2.42
C -1.58 -1.38 0.11 -1.41 1.86 -0.29
C -2.06 -0.05 0.26 -0.13 -5.02 -1.11
N -1.54 0.93 0.90 0.76 4.27 1.38
C -2.32 2.20 1.02 0.01 -1.39 1.13
C -0.13 1.05 1.29 -0.21 0.30 -0.82
C 0.81 0.85 0.11 0.69 -1.09 0.60
C 1.97 0.06 0.28 -0.01 0.32 0.04
C 2.87 -0.12 -0.77 -0.75 0.45 0.11
C 2.58 0.47 -2.00 1.80 -0.59 -1.43
C 1.45 1.21 -2.23 -0.49 -0.17 1.81
C 0.59 1.38 -1.15 -1.51 1.05 -0.54
H 0.69 -2.90 -0.68 -0.65 -0.29 0.45
H -0.73 -3.86 -0.30 -1.45 -1.34 -0.87
H 0.68 -3.84 0.84 -1.03 0.45 -0.82
H -2.15 -1.99 -0.58 0.15 0.23 0.02
H -3.01 0.13 -0.18 -0.36 0.24 -0.29
H -3.31 2.04 0.59 0.25 0.15 0.01
H -2.45 2.42 2.11 0.09 -0.02 -0.81
H -1.80 3.02 0.55 0.17 0.31 -0.27
H 0.00 2.08 1.67 -0.06 -0.46 0.08
H 0.07 0.31 2.05 0.28 -0.03 0.22
H 2.16 -0.40 1.24 -0.06 -0.05 0.08
H 3.76 -0.70 -0.64 0.10 -0.13 0.06
H 3.31 0.33 -2.82 -0.56 0.08 0.62
H 1.21 1.67 -3.15 -0.01 0.25 -0.92
H -0.35 1.94 -1.30 0.61 -0.28 0.06

OB(O)CO[SiH2]Br

Energy above the relaxed shape: 0.82 eV

13
positions, forces
O 2.18 -1.89 0.75 0.24 -0.61 -0.98
B 1.26 -0.90 0.92 0.82 -1.52 -1.92
O 1.30 -0.49 2.14 -4.65 5.45 2.25
C 0.33 -0.39 -0.26 -0.04 0.10 0.17
O -0.52 0.65 0.24 0.04 0.00 0.12
Si -1.56 1.46 -0.72 -0.07 0.04 -0.04
Br -3.05 0.07 -1.58 0.02 0.01 0.01
H 2.21 -2.25 -0.14 0.08 -0.09 -0.04
H 0.48 0.33 2.14 3.51 -3.36 0.35
H 0.92 -0.01 -1.10 0.02 -0.01 0.04
H -0.29 -1.21 -0.66 0.02 -0.01 0.04
H -0.86 2.07 -1.86 0.01 -0.01 0.01
H -2.25 2.43 0.13 0.00 0.00 0.01

C=C[C@@H](OC(=O)CC#N)c1ccc([N+](=O)[O-])cc1

Energy above the relaxed shape: 10.38 eV

28
positions, forces
C 3.07 -0.93 -0.79 9.33 0.84 -7.72
C 2.49 -1.12 0.25 -8.50 6.77 3.32
C 1.24 -0.14 0.56 5.28 0.34 4.09
O 1.42 0.86 -0.33 -0.57 6.55 -0.82
C 1.02 2.29 0.15 -0.13 -1.87 -1.59
O 0.66 2.52 1.25 0.34 -0.22 -0.22
C 0.99 3.38 -1.06 8.55 -0.78 6.77
C 2.05 3.06 -1.93 0.70 -0.08 -1.96
N 2.89 2.91 -2.71 0.22 -0.18 0.05
C -0.09 -0.58 0.45 -1.95 1.07 4.18
C -0.59 -1.18 -0.66 -0.93 -0.48 2.45
C -1.89 -1.69 -0.34 7.48 -5.13 -18.46
C -2.76 -1.55 0.47 -5.21 0.13 3.48
N -4.04 -2.10 0.35 -7.24 -1.16 0.63
O -4.91 -1.95 1.31 3.36 0.02 -1.70
O -4.50 -2.65 -0.71 2.65 1.19 1.82
C -2.23 -0.76 1.35 -1.28 5.26 14.29
C -0.97 -0.21 1.71 -2.80 -5.88 -12.31
H 3.21 0.01 -1.31 -0.81 -0.28 -0.17
H 4.01 -1.58 -0.90 -1.41 0.38 -0.57
H 2.37 -1.89 0.74 -0.13 -7.96 5.13
H 1.44 0.25 1.74 -0.40 -0.80 -2.92
H 0.12 3.38 -1.36 -8.17 0.08 -3.42
H 1.29 4.34 -0.55 -0.72 -0.84 -0.41
H 0.04 -1.40 -1.52 -0.83 -0.11 0.32
H -2.19 -2.25 -1.46 0.23 0.86 3.20
H -2.92 -0.69 2.36 1.08 0.19 -2.37
H -0.45 0.08 2.47 1.86 2.10 4.89

C#CCC(=O)/N=C\B(O)O

Energy above the relaxed shape: 0.42 eV

16
positions, forces
C -0.52 -0.83 -3.70 -1.17 0.36 4.68
C -0.82 -0.73 -2.50 0.37 -0.21 -2.56
C -1.24 -0.66 -1.11 1.79 0.84 -0.11
C -0.72 0.59 -0.39 2.97 2.90 -2.10
O 0.03 1.48 -0.95 -2.95 -3.32 2.24
N -1.17 0.72 0.92 -0.77 0.24 -1.37
C -0.38 0.66 1.90 0.31 -0.36 0.64
B 1.14 0.25 1.77 0.54 0.86 0.97
O 2.11 0.86 2.52 0.01 -0.39 -0.37
O 1.47 -0.75 0.96 -1.20 -0.46 -0.54
H -0.23 -0.89 -4.67 0.57 -0.13 -1.98
H -2.28 -0.63 -0.99 -1.64 -0.20 -0.02
H -0.85 -1.50 -0.56 0.02 -0.29 0.22
H -0.84 0.84 2.86 0.13 0.09 0.21
H 1.83 1.58 3.07 -0.18 0.24 0.14
H 2.39 -0.90 0.87 1.21 -0.15 -0.04